Heats of reaction, computed (isolated molecules, 298.15 K, from a machine-learned potential, ±3 kJ/mol)

reaction: type | heat of reaction (kJ/mol) | Gibbs energy of reaction (kJ/mol)
CC(CC[N+](=O)[O-])C(N)=O = CC(C#N)CC[N+](=O)[O-] + O: reverse of the addition of water to the C≡N bond | 84.3 | 34.6
C#N + CC(C)CC[N+](=O)[O-] = CC(C#N)CC[N+](=O)[O-] + C: reverse of the exchange of groups with methane | -33.9 | -32.5
CC(C#N)CC(Cl)[N+](=O)[O-] + Cl = CC(C#N)CC[N+](=O)[O-] + ClCl: reverse of the chlorination of a saturated carbon | 102.5 | 99.9
CC(C)C#N + CC[N+](=O)[O-] = CC(C#N)CC[N+](=O)[O-] + C: reverse of the exchange of groups with methane | -6.8 | 3.4